Computed conformers (isolated molecules, atoms numbered as in the SMILES, hydrogens last, ±0.4 kJ/mol)

c1ccc2c(c1)CCC[C@H]1CCCC[C@H]1C2

conformer: shape | ΔE (kJ/mol)
1: C9 on C10 equatorial; C16 on C15 axial | 0.00
2: C9 on C10 equatorial; C16 on C15 axial | 2.02
3: C9 on C10 axial; C16 on C15 equatorial | 12.74
4: differs in other angles | 21.28
5: differs in other angles | 25.20

c1ccc2c(c1)CCC[C@H]1CCCC[C@@H]21

1: C9 on C10 axial; C4 on C15 equatorial | 0.00
2: differs in other angles | 19.37
3: differs in other angles | 24.21
4: differs in other angles | 26.30

c1ccc2c(c1)CCC[C@H]1CCOC[C@@H]21

1: C9 on C10 equatorial; C4 on C15 axial | 0.00
2: C9 on C10 axial; C4 on C15 equatorial | 4.67
3: C9 on C10 axial; C4 on C15 equatorial | 17.40
4: differs in other angles | 20.56
5: differs in other angles | 32.10

c1ccc2c(c1)CCC[C@H]1NCNCC[C@@H]21

conformer: shape; ΔE (kJ/mol)
1: differs in other angles; 0.00
2: differs in other angles; 6.15
3: differs in other angles; 10.06
4: differs in other angles; 10.79
5: differs in other angles; 17.97

c1ccc2c(c1)CCC[C@H]2/N=N/c1ccc2ncncc2c1

conformer: shape | ΔE (kJ/mol)
1: C9-C10-N11-N12 -131°; N11-N12-C13-C14 3° | 0.00
2: C9-C10-N11-N12 -117°; N11-N12-C13-C14 4° | 1.83
3: C9-C10-N11-N12 -110°; N11-N12-C13-C14 8° | 2.06
4: C9-C10-N11-N12 -130°; N11-N12-C13-C14 -158° | 3.04
5: C9-C10-N11-N12 -116°; N11-N12-C13-C14 171° | 5.85

c1ccc2c(c1)CCC[C@H]2S[C@H]1CCS[C@H]2CCO[C@H]2N1

1: C9-C10-S11-C12 -76°; C10-S11-C12-C13 163° | 0.00
2: C9-C10-S11-C12 -75°; C10-S11-C12-C13 161° | 0.06
3: C9-C10-S11-C12 -73°; C10-S11-C12-C13 -176° | 2.94
4: C9-C10-S11-C12 -130°; C10-S11-C12-C13 157° | 6.61
5: C9-C10-S11-C12 -177°; C10-S11-C12-C13 -82° | 13.82